**Effects of one substituent (computed, isolated molecules, 298.15 K, ±3 kJ/mol)**

Bond dissociation enthalpy

substituent,molecule,product,bond dissociation enthalpy (kJ/mol)
bromo,N#CCNC(=O)C(N)Br,N#CC[N]C(=O)C(N)Br + [H],443.3
chloro,N#CCNC(=O)C(N)Cl,N#CC[N]C(=O)C(N)Cl + [H],454.9
fluoro,N#CCNC(=O)C(N)F,N#CC[N]C(=O)C(N)F + [H],459.7
nitro,N#CCNC(=O)C(N)[N+](=O)[O-],N#CC[N]C(=O)C(N)[N+](=O)[O-] + [H],460.1
ethynyl,C#CC(N)C(=O)NCC#N,C#CC(N)C(=O)[N]CC#N + [H],461.0
ethyl,CCC(N)C(=O)NCC#N,CCC(N)C(=O)[N]CC#N + [H],464.2
tert-butyl,CC(C)(C)C(N)C(=O)NCC#N,CC(C)(C)C(N)C(=O)[N]CC#N + [H],464.4
carbamoyl,N#CCNC(=O)C(N)C(N)=O,N#CC[N]C(=O)C(N)C(N)=O + [H],464.8
cyano,N#CCNC(=O)C(N)C#N,N#CC[N]C(=O)C(N)C#N + [H],464.9
cyclopropyl,N#CCNC(=O)C(N)C1CC1,N#CC[N]C(=O)C(N)C1CC1 + [H],465.1
benzyl,N#CCNC(=O)C(N)Cc1ccccc1,N#CC[N]C(=O)C(N)Cc1ccccc1 + [H],465.8
methoxy,COC(N)C(=O)NCC#N,COC(N)C(=O)[N]CC#N + [H],466.0
vinyl,C=CC(N)C(=O)NCC#N,C=CC(N)C(=O)[N]CC#N + [H],466.6
isopropyl,CC(C)C(N)C(=O)NCC#N,CC(C)C(N)C(=O)[N]CC#N + [H],466.7
dimethylamino,CN(C)C(N)C(=O)NCC#N,CN(C)C(N)C(=O)[N]CC#N + [H],466.9
acetyl,CC(=O)C(N)C(=O)NCC#N,CC(=O)C(N)C(=O)[N]CC#N + [H],467.0
hydroxymethyl,N#CCNC(=O)C(N)CO,N#CC[N]C(=O)C(N)CO + [H],468.9
methylsulfonyl,CS(=O)(=O)C(N)C(=O)NCC#N,CS(=O)(=O)C(N)C(=O)[N]CC#N + [H],469.4
formyl,N#CCNC(=O)C(N)C=O,N#CC[N]C(=O)C(N)C=O + [H],470.0
acetamido,CC(=O)NC(N)C(=O)NCC#N,CC(=O)NC(N)C(=O)[N]CC#N + [H],472.6

substituent,molecule,product,bond dissociation enthalpy (kJ/mol)
amino,NCSCc1ccccc1,NCS[CH]c1ccccc1 + [H],350.4
H,CSCc1ccccc1,CS[CH]c1ccccc1 + [H],350.7
aminomethyl,NCCSCc1ccccc1,NCCS[CH]c1ccccc1 + [H],351.4
hydroxymethyl,OCCSCc1ccccc1,OCCS[CH]c1ccccc1 + [H],352.8
cyclopropyl,c1ccc(CSCC2CC2)cc1,[CH](SCC1CC1)c1ccccc1 + [H],353.4
methoxy,COCSCc1ccccc1,COCS[CH]c1ccccc1 + [H],355.4
hydroxy,OCSCc1ccccc1,OCS[CH]c1ccccc1 + [H],356.6
oxiranyl,c1ccc(CSCC2CO2)cc1,[CH](SCC1CO1)c1ccccc1 + [H],356.6
acetoxy,CC(=O)OCSCc1ccccc1,CC(=O)OCS[CH]c1ccccc1 + [H],357.0
carbamoyl,NC(=O)CSCc1ccccc1,NC(=O)CS[CH]c1ccccc1 + [H],357.2
dimethylamino,CN(C)CSCc1ccccc1,CN(C)CS[CH]c1ccccc1 + [H],357.9
acetyl,CC(=O)CSCc1ccccc1,CC(=O)CS[CH]c1ccccc1 + [H],358.2
benzyl,c1ccc(CCSCc2ccccc2)cc1,[CH](SCCc1ccccc1)c1ccccc1 + [H],359.0
carboxy,O=C(O)CSCc1ccccc1,O=C(O)CS[CH]c1ccccc1 + [H],360.0
trifluoromethyl,FC(F)(F)CSCc1ccccc1,FC(F)(F)CS[CH]c1ccccc1 + [H],360.5
chloro,ClCSCc1ccccc1,ClCS[CH]c1ccccc1 + [H],361.0
bromo,BrCSCc1ccccc1,BrCS[CH]c1ccccc1 + [H],361.5
methoxycarbonyl,COC(=O)CSCc1ccccc1,COC(=O)CS[CH]c1ccccc1 + [H],362.1
phenyl,c1ccc(CSCc2ccccc2)cc1,[CH](SCc1ccccc1)c1ccccc1 + [H],363.8
methylsulfonyl,CS(=O)(=O)CSCc1ccccc1,CS(=O)(=O)CS[CH]c1ccccc1 + [H],365.3

Deprotonation enthalpy

substituent,molecule,product,deprotonation enthalpy (kJ/mol)
carboxy,O=C(O)CC(=O)c1cccc(-c2ccccc2)c1,O=C(O)[CH-]C(=O)c1cccc(-c2ccccc2)c1,1363.1
nitro,O=C(C[N+](=O)[O-])c1cccc(-c2ccccc2)c1,O=C([CH-][N+](=O)[O-])c1cccc(-c2ccccc2)c1,1382.3
formyl,O=CCC(=O)c1cccc(-c2ccccc2)c1,O=C[CH-]C(=O)c1cccc(-c2ccccc2)c1,1393.5
cyano,N#CCC(=O)c1cccc(-c2ccccc2)c1,N#C[CH-]C(=O)c1cccc(-c2ccccc2)c1,1396.4
carbamoyl,NC(=O)CC(=O)c1cccc(-c2ccccc2)c1,NC(=O)[CH-]C(=O)c1cccc(-c2ccccc2)c1,1404.1
acetyl,CC(=O)CC(=O)c1cccc(-c2ccccc2)c1,CC(=O)[CH-]C(=O)c1cccc(-c2ccccc2)c1,1408.7
ethynyl,C#CCC(=O)c1cccc(-c2ccccc2)c1,C#C[CH-]C(=O)c1cccc(-c2ccccc2)c1,1441.0
vinyl,C=CCC(=O)c1cccc(-c2ccccc2)c1,C=C[CH-]C(=O)c1cccc(-c2ccccc2)c1,1445.6
bromo,O=C(CBr)c1cccc(-c2ccccc2)c1,O=C([CH-]Br)c1cccc(-c2ccccc2)c1,1462.5
chloro,O=C(CCl)c1cccc(-c2ccccc2)c1,O=C([CH-]Cl)c1cccc(-c2ccccc2)c1,1463.1
methylthio,CSCC(=O)c1cccc(-c2ccccc2)c1,CS[CH-]C(=O)c1cccc(-c2ccccc2)c1,1463.5
hydroxymethyl,O=C(CCO)c1cccc(-c2ccccc2)c1,O=C([CH-]CO)c1cccc(-c2ccccc2)c1,1468.5
hydroxy,O=C(CO)c1cccc(-c2ccccc2)c1,O=C([CH-]O)c1cccc(-c2ccccc2)c1,1473.0
aminomethyl,NCCC(=O)c1cccc(-c2ccccc2)c1,NC[CH-]C(=O)c1cccc(-c2ccccc2)c1,1484.3
fluoro,O=C(CF)c1cccc(-c2ccccc2)c1,O=C([CH-]F)c1cccc(-c2ccccc2)c1,1487.3
amino,NCC(=O)c1cccc(-c2ccccc2)c1,N[CH-]C(=O)c1cccc(-c2ccccc2)c1,1488.3
cyclopropyl,O=C(CC1CC1)c1cccc(-c2ccccc2)c1,O=C([CH-]C1CC1)c1cccc(-c2ccccc2)c1,1490.8
dimethylamino,CN(C)CC(=O)c1cccc(-c2ccccc2)c1,CN(C)[CH-]C(=O)c1cccc(-c2ccccc2)c1,1494.7
ethyl,CCCC(=O)c1cccc(-c2ccccc2)c1,CC[CH-]C(=O)c1cccc(-c2ccccc2)c1,1498.8
methyl,CCC(=O)c1cccc(-c2ccccc2)c1,C[CH-]C(=O)c1cccc(-c2ccccc2)c1,1505.2